## Proton affinities (computed, isolated molecules, 298.15 K, machine-learned potential, ±1.9 kJ/mol)

### OCC(Cl)CCS

ion formed       atom  proton affinity (kJ/mol)
[OH2+]CC(Cl)CCS  O     815
OCC(Cl)CC[SH2+]  S     800

### C#CCCCOC=O

ion formed      atom  proton affinity (kJ/mol)
C#CCCCOC=[OH+]  O     811
C#CCCC[OH+]C=O  O     761

### C=C(C)CCOC=O

ion formed        atom  proton affinity (kJ/mol)
C=C(C)CCOC=[OH+]  O     818
C=C(C)CC[OH+]C=O  O     750

### CC#CCCOC=O

ion formed      atom  proton affinity (kJ/mol)
CC#CCCOC=[OH+]  O     828
CC#CCC[OH+]C=O  O     748

### CC(=O)NCCOC=O

ion formed         atom  proton affinity (kJ/mol)
CC(=[OH+])NCCOC=O  O     912

### CC(=O)OCCOC=O

ion formed         atom  proton affinity (kJ/mol)
CC(=[OH+])OCCOC=O  O     851
CC(=O)OCCOC=[OH+]  O     820

### CC(C)(C)CCOC=O

ion formed          atom  proton affinity (kJ/mol)
CC(C)(C)CCOC=[OH+]  O     808
CC(C)(C)CC[OH+]C=O  O     732

### COC(=O)CCOC=O

ion formed         atom  proton affinity (kJ/mol)
COC(=[OH+])CCOC=O  O     871
COC(=O)CCOC=[OH+]  O     831

### COCCCOC=O

ion formed     atom  proton affinity (kJ/mol)
C[OH+]CCCOC=O  O     869

### CP(C)CCOC=O

ion formed       atom  proton affinity (kJ/mol)
C[PH+](C)CCOC=O  P     964

### CS(=O)(=O)CCOC=O

ion formed            atom  proton affinity (kJ/mol)
CS(=O)(=[OH+])CCOC=O  O     840
CS(=O)(=O)CCOC=[OH+]  O     838

### CS(=O)CCOC=O

ion formed        atom  proton affinity (kJ/mol)
CS(=[OH+])CCOC=O  O     912